Geometry, calculated (isolated molecules, Å, at the energy minimum)

17
C6H7FN2O
H 2.3630 -2.2932 -1.7889
H -2.3623 2.5545 1.6753
H -1.4529 -2.0405 0.6845
O -2.6080 0.0428 1.5930
C -0.6352 -0.1273 0.3723
H 2.3325 -0.6278 -2.4253
C 2.2971 -1.2404 -1.5259
F 3.4140 -0.9083 -0.7661
H 0.9153 1.2139 -0.4486
H -1.5853 2.5150 0.0745
C 0.5165 0.2256 -0.3047
C 1.0556 -0.9961 -0.7488
N -0.7177 -1.4758 0.2950
N 0.2918 -2.0264 -0.3744
C -1.6817 0.6348 1.0725
H -0.5917 2.4192 1.5220
C -1.5508 2.1300 1.0937
SMILES: CC(=O)c1cc(CF)n[nH]1

15
C5H6N2O2
C 2.5103 0.8786 -0.0647
C 1.4285 0.1806 -0.8395
C -1.0125 -0.6585 -0.7093
C -1.9333 -0.5781 0.3033
H -1.1138 -1.0988 -1.6837
H 2.1657 1.8616 0.2525
O 1.5857 -0.2147 -1.9778
N -0.0753 0.4148 1.0747
C 0.1274 -0.0204 -0.1662
O -3.2094 -0.9818 0.4530
H 2.7394 0.3181 0.8403
H -1.7615 0.2752 2.2270
H -3.4967 -1.4043 -0.3585
H 3.3926 0.9672 -0.6898
N -1.3469 0.0606 1.3387
SMILES: CC(=O)c1cc(O)[nH]n1

19
C6H8N2O2S
H -0.3087 -3.6676 0.0466
C -0.5771 2.2344 -1.1028
H 1.3625 -3.0121 -0.0434
H 1.0413 0.7145 1.0502
H -2.2547 0.1399 -1.4810
H 0.3613 3.4261 0.3953
H 0.9625 -4.2909 1.1445
C -0.3750 -0.9549 0.6731
N -1.4269 -1.1441 -0.1240
C 0.5922 -3.4225 0.6056
O -1.4043 2.4867 -1.9575
H 0.3952 4.1177 -1.2460
O 1.4445 -1.6518 2.3838
S 0.1752 -2.1830 1.8372
N -1.5329 0.0035 -0.7934
C -0.5938 0.9145 -0.4477
C 0.1916 0.3190 0.5245
C 0.4794 3.2051 -0.6655
H 1.4676 2.7656 -0.7995
SMILES: CC(=O)c1cc([S@@](C)=O)n[nH]1

17
C5H8N2OSi
N -1.4548 0.4270 1.3672
H -1.9091 3.6503 0.6779
H -0.3244 3.3566 2.4599
H 1.1090 -1.4268 -2.3960
O -0.3197 -3.1380 -0.2411
H 2.2660 -1.6706 -1.0947
C 1.3687 -2.0767 -1.5609
C 0.2379 0.4802 -0.1309
Si -0.6052 3.0696 1.0426
C -0.5896 1.2366 0.7282
C -0.1752 -0.8303 0.0237
H 1.5606 -3.0826 -1.9192
C 0.2441 -2.1100 -0.5665
H 0.4505 3.6659 0.2011
N -1.1825 -0.7974 0.9259
H 1.0229 0.8418 -0.7718
H -1.6993 -1.5957 1.2544
SMILES: CC(=O)c1cc([SiH3])n[nH]1

33
C13H17N3
H -1.8065 3.5411 0.7639
H 1.2345 3.8916 -1.3991
C 0.0792 1.7779 -0.1511
H -1.8644 -4.5015 -1.7986
N -0.3832 0.2964 -1.5952
H 1.3315 -2.0631 1.0625
C 0.5579 -3.9761 0.5058
H 0.3998 0.3297 1.5289
H -1.2269 -6.4854 -0.5869
H 1.5545 2.4892 2.0580
H -1.2307 4.0642 -0.8208
C -0.2035 -1.8717 -0.4226
H 1.6243 4.8333 0.0511
H -0.1643 2.6037 2.4622
H -0.5633 -0.0672 -2.5126
H 1.2144 -4.5163 1.1758
H 2.3780 3.2546 -0.2142
H 0.8062 4.0690 2.2996
C 0.6221 -2.5937 0.4425
H -1.7770 -2.0538 -1.8782
C 1.4578 3.8266 -0.3357
C 0.3021 3.1585 0.4134
H -0.0417 -6.4893 0.5787
C 0.6446 3.0685 1.8974
N -0.2553 1.6262 -1.4317
H -0.8140 4.9995 0.6258
C -0.9679 3.9929 0.2332
C -0.1284 -0.4136 -0.4713
C 0.1755 0.5267 0.4960
C -1.0986 -2.5850 -1.2230
N -0.3581 -6.0789 -0.2834
C -0.3363 -4.6844 -0.3009
C -1.1626 -3.9695 -1.1694
SMILES: CC(C)(C)c1cc(-c2ccc(N)cc2)[nH]n1

31
C13H16N2
H -0.8652 0.4357 1.2216
C 0.3137 1.1265 -0.4950
N 0.8776 -0.9404 -1.2192
H 0.2387 2.7727 -2.7082
C 0.1218 -1.0599 -0.1293
N 0.9777 0.3855 -1.4160
C 0.2961 2.6297 -0.5316
C -0.0708 -4.7953 0.2735
H 2.2028 2.8197 0.4909
H 0.2918 -5.6813 -0.2287
C -0.2131 -2.3854 0.4055
H -0.3683 4.1973 -1.8668
H -1.9207 -3.8534 2.9479
C -0.3350 3.1075 -1.8433
C -0.2579 0.2129 0.3635
C -0.5243 3.1548 0.6425
H -1.3598 -1.6309 2.0594
C -1.3136 -3.7707 2.0573
C -0.8530 -4.9161 1.4187
H -1.3509 2.7272 -1.9442
C 1.7278 3.1652 -0.4266
H 0.8531 -3.4419 -1.1190
H -1.1003 -5.8933 1.8087
H 1.7194 4.2557 -0.4241
H -1.5530 2.7987 0.5924
H 2.3397 2.8384 -1.2683
H -0.5396 4.2445 0.6217
C 0.2475 -3.5419 -0.2301
H -0.0953 2.8381 1.5928
C -0.9956 -2.5146 1.5539
H 1.5086 0.7152 -2.2000
SMILES: CC(C)(C)c1cc(-c2ccccc2)n[nH]1